Reaction enthalpies from bond strengths (computed, gas phase, 298.15 K, bond dissociation enthalpies in kcal/mol, machine-learned potential, ±0.6 kcal/mol):

CCCC(=O)C=CCC(C)(C)C + N -> CCN + CC(=O)C=CCC(C)(C)C
Broken: C-C in CCCC(=O)C=CCC(C)(C)C 83.1, N-H in N 107.2
Formed: C-N in CCN 85.1, C-H in CC(=O)C=CCC(C)(C)C 96.2
ΔH = 190.3 - 181.3 = 9.0 kcal/mol